Enthalpies of homolysis, computed (gas phase, 298.15 K, from a machine-learned potential, ±2 kJ/mol)

C=C(C)c1ncccc1OC(C)=O:

| bond | radicals formed | enthalpy of homolysis (kJ/mol) |
| --- | --- | --- |
| C-H | C=C(C)c1ncc[c]c1OC(C)=O + hydrogen atom ([H]) | 476.9 |
| C-H | C=C(C)c1nc[c]cc1OC(C)=O + hydrogen atom ([H]) | 474.3 |
| C-H | [CH]=C(C)c1ncccc1OC(C)=O + hydrogen atom ([H]) | 467.1 |
| C-C | C=[C]C + CC(=O)Oc1[c]nccc1 | 459.9 |
| C-H | C=C(C)c1n[c]ccc1OC(C)=O + hydrogen atom ([H]) | 450.7 |
| C-H | [CH2]C(=O)Oc1cccnc1C(=C)C + hydrogen atom ([H]) | 413.3 |
| C-O | C=C(C)c1[c]cccn1 + CC([O])=O | 409.4 |
| C-C | C=[C]c1ncccc1OC(C)=O + methyl radical ([CH3]) | 400.5 |
| C-C | C=C(C)c1ncccc1O[C]=O + methyl radical ([CH3]) | 397.0 |
| C-H | [CH2]C(=C)c1ncccc1OC(C)=O + hydrogen atom ([H]) | 374.8 |
| C-O | C=C(C)c1ncccc1[O] + acetyl radical (C[C]=O) | 312.7 |

3-allylpyridine (C=CCc1cccnc1):

| bond | radicals formed | enthalpy of homolysis (kJ/mol) |
| --- | --- | --- |
| C-H | C=CCc1c[c]cnc1 + hydrogen atom ([H]) | 472.4 |
| C-H | C=CCc1[c]ccnc1 + hydrogen atom ([H]) | 468.9 |
| C-H | [CH]=CCc1cccnc1 + hydrogen atom ([H]) | 465.7 |
| C-H | C=[C]Cc1cccnc1 + hydrogen atom ([H]) | 452.0 |
| C-H | C=CCc1cc[c]nc1 + hydrogen atom ([H]) | 449.6 |
| C-H | C=CCc1[c]nccc1 + hydrogen atom ([H]) | 448.1 |
| C-C | allyl radical ([CH2]C=C) + [c]1cccnc1 | 371.4 |
| C-C | vinyl radical ([CH]=C) + [CH2]c1cccnc1 | 370.5 |
| C-H | C=C[CH]c1cccnc1 + hydrogen atom ([H]) | 342.1 |

C=CCc1cccnc1C(N)=O:

| bond | radicals formed | enthalpy of homolysis (kJ/mol) |
| --- | --- | --- |
| N-H | C=CCc1cccnc1C([NH])=O + hydrogen atom ([H]) | 483.3 |
| C-H | C=CCc1c[c]cnc1C(N)=O + hydrogen atom ([H]) | 474.7 |
| C-H | C=CCc1[c]ccnc1C(N)=O + hydrogen atom ([H]) | 470.5 |
| C-H | [CH]=CCc1cccnc1C(N)=O + hydrogen atom ([H]) | 464.0 |
| C-H | C=[C]Cc1cccnc1C(N)=O + hydrogen atom ([H]) | 452.7 |
| C-H | C=CCc1cc[c]nc1C(N)=O + hydrogen atom ([H]) | 452.0 |
| C-N | C=CCc1cccnc1[C]=O + amino radical ([NH2]) | 435.2 |
| C-C | C=CCc1[c]nccc1 + N[C]=O | 411.1 |
| C-C | allyl radical ([CH2]C=C) + NC(=O)c1[c]cccn1 | 375.0 |
| C-C | vinyl radical ([CH]=C) + [CH2]c1cccnc1C(N)=O | 373.1 |
| C-H | C=C[CH]c1cccnc1C(N)=O + hydrogen atom ([H]) | 334.7 |

C=Cc1cccnc1C:

| bond | radicals formed | enthalpy of homolysis (kJ/mol) |
| --- | --- | --- |
| C-C | vinyl radical ([CH]=C) + Cc1[c]cccn1 | 481.3 |
| C-H | C=Cc1c[c]cnc1C + hydrogen atom ([H]) | 474.0 |
| C-H | C=Cc1[c]ccnc1C + hydrogen atom ([H]) | 466.5 |
| C-H | [CH]=Cc1cccnc1C + hydrogen atom ([H]) | 464.6 |
| C-H | C=Cc1cc[c]nc1C + hydrogen atom ([H]) | 449.0 |
| C-H | C=[C]c1cccnc1C + hydrogen atom ([H]) | 425.5 |
| C-C | C=Cc1[c]nccc1 + methyl radical ([CH3]) | 410.0 |
| C-H | [CH2]c1ncccc1C=C + hydrogen atom ([H]) | 380.2 |

C=Cc1cccnc1C#N:

| bond | radicals formed | enthalpy of homolysis (kJ/mol) |
| --- | --- | --- |
| C-C | C=Cc1[c]nccc1 + [C]#N | 523.8 |
| C-C | vinyl radical ([CH]=C) + N#Cc1[c]cccn1 | 493.5 |
| C-H | C=Cc1c[c]cnc1C#N + hydrogen atom ([H]) | 475.4 |
| C-H | C=Cc1[c]ccnc1C#N + hydrogen atom ([H]) | 469.6 |
| C-H | [CH]=Cc1cccnc1C#N + hydrogen atom ([H]) | 463.9 |
| C-H | C=Cc1cc[c]nc1C#N + hydrogen atom ([H]) | 453.7 |
| C-H | C=[C]c1cccnc1C#N + hydrogen atom ([H]) | 431.5 |

C=Cc1cccnc1C(C)=O:

| bond | radicals formed | enthalpy of homolysis (kJ/mol) |
| --- | --- | --- |
| C-C | vinyl radical ([CH]=C) + CC(=O)c1[c]cccn1 | 481.7 |
| C-H | C=Cc1c[c]cnc1C(C)=O + hydrogen atom ([H]) | 473.8 |
| C-H | C=Cc1[c]ccnc1C(C)=O + hydrogen atom ([H]) | 468.3 |
| C-H | [CH]=Cc1cccnc1C(C)=O + hydrogen atom ([H]) | 463.6 |
| C-H | C=Cc1cc[c]nc1C(C)=O + hydrogen atom ([H]) | 450.4 |
| C-H | C=[C]c1cccnc1C(C)=O + hydrogen atom ([H]) | 426.1 |
| C-H | [CH2]C(=O)c1ncccc1C=C + hydrogen atom ([H]) | 400.5 |
| C-C | C=Cc1[c]nccc1 + acetyl radical (C[C]=O) | 376.3 |
| C-C | C=Cc1cccnc1[C]=O + methyl radical ([CH3]) | 364.2 |

C=Cc1cccnc1C1CC1:

| bond | radicals formed | enthalpy of homolysis (kJ/mol) |
| --- | --- | --- |
| C-C | vinyl radical ([CH]=C) + [c]1cccnc1C1CC1 | 478.5 |
| C-H | C=Cc1c[c]cnc1C1CC1 + hydrogen atom ([H]) | 475.0 |
| C-H | C=Cc1[c]ccnc1C1CC1 + hydrogen atom ([H]) | 467.6 |
| C-H | [CH]=Cc1cccnc1C1CC1 + hydrogen atom ([H]) | 465.8 |
| C-H | C=Cc1cccnc1C1[CH]C1 + hydrogen atom ([H]) | 455.5 |
| C-C | C=Cc1[c]nccc1 + [CH]1CC1 | 452.2 |
| C-H | C=Cc1cc[c]nc1C1CC1 + hydrogen atom ([H]) | 447.8 |
| C-H | C=[C]c1cccnc1C1CC1 + hydrogen atom ([H]) | 424.2 |
| C-H | C=Cc1cccnc1[C]1CC1 + hydrogen atom ([H]) | 417.8 |

C=Cc1cccnc1C=C:

| bond | radicals formed | enthalpy of homolysis (kJ/mol) |
| --- | --- | --- |
| C-C | vinyl radical ([CH]=C) + C=Cc1[c]cccn1 | 477.1 |
| C-H | C=Cc1c[c]cnc1C=C + hydrogen atom ([H]) | 474.6 |
| C-H | [CH]=Cc1ncccc1C=C + hydrogen atom ([H]) | 469.8 |
| C-H | C=Cc1[c]ccnc1C=C + hydrogen atom ([H]) | 468.2 |
| C-H | [CH]=Cc1cccnc1C=C + hydrogen atom ([H]) | 465.9 |
| C-C | C=Cc1[c]nccc1 + vinyl radical ([CH]=C) | 458.4 |
| C-H | C=Cc1cc[c]nc1C=C + hydrogen atom ([H]) | 447.0 |
| C-H | C=[C]c1ncccc1C=C + hydrogen atom ([H]) | 434.4 |
| C-H | C=[C]c1cccnc1C=C + hydrogen atom ([H]) | 422.4 |